Interaction energies (computed, isolated molecules, molecules kept rigid in the shapes that they have in contact, zero with the same shapes far apart, ±0.4 kJ/mol)

S (hydrogen sulfide) and Oc1ccccc1 (phenol), S···H:

distance (Å): energy (kJ/mol)
2.09: -7.9
2.29: -15.4
2.49: -17.1
2.69: -16.2
2.89: -14.3
3.19: -11.1
3.49: -8.4
3.99: -5.2
4.49: -3.3
5.49: -1.5
6.49: -0.6
8.49: -0.2

C=CCN=C=S and C#N (hydrogen cyanide), S···C:

3.18: -15.3
3.38: -22.1
3.58: -23.7
3.78: -22.7
3.98: -20.6
4.28: -16.9
4.58: -13.4
5.08: -8.9
5.58: -5.9
6.58: -2.6
7.58: -1.3
9.58: -0.4

C=C(C)[C@@H]1CN1 and C (methane), C···C:

3.38: -1.8
3.58: -5.1
3.78: -5.8
3.98: -5.4
4.18: -4.7
4.48: -3.4
4.78: -2.4
5.28: -1.4
5.78: -0.8
6.78: -0.3
7.78: -0.1
9.78: 0.0